Computed positions (Å) and forces (kcal/mol/Å, ±0.2), a distorted molecule. Atoms in the order of the SMILES, hydrogens last

**CO/C(CC(=O)O)=N\CS(C)(=O)=O**

Energy above the relaxed shape: 7.1 kcal/mol

| atom | x (Å) | y (Å) | z (Å) | Fx (kcal/mol/Å) | Fy (kcal/mol/Å) | Fz (kcal/mol/Å) |
| --- | --- | --- | --- | --- | --- | --- |
| C1 | -2.504 | 1.199 | -0.756 | -7.4 | 9.5 | -9.5 |
| O2 | -1.233 | 1.364 | -0.156 | 18.9 | -17.7 | 20.4 |
| C3 | -0.716 | 0.342 | 0.592 | -24.4 | 19.6 | -17.6 |
| C4 | -1.676 | -0.637 | 1.157 | -27.1 | 1.8 | 27.2 |
| C5 | -1.195 | -1.715 | 2.149 | 39.1 | -7.9 | -23.7 |
| O6 | -1.978 | -2.495 | 2.610 | 6.9 | 7.4 | 5.8 |
| O7 | 0.168 | -1.807 | 2.311 | -43.4 | -9.1 | 11.5 |
| N8 | 0.527 | 0.267 | 0.798 | 4.5 | -6.3 | 0.7 |
| C9 | 1.369 | 1.160 | 0.081 | 31.6 | 10.5 | 18.7 |
| S10 | 1.775 | 0.545 | -1.528 | 74.9 | 35.0 | -10.1 |
| C11 | 2.714 | -0.898 | -1.163 | 29.9 | -5.8 | -29.4 |
| O12 | 0.605 | 0.124 | -2.178 | -45.0 | -13.1 | -21.3 |
| O13 | 2.647 | 1.540 | -2.165 | -28.3 | -31.6 | 24.7 |
| H14 | -2.458 | 0.372 | -1.476 | -4.2 | 7.2 | 2.7 |
| H15 | -3.297 | 1.046 | -0.018 | 3.6 | -1.0 | -3.2 |
| H16 | -2.670 | 2.163 | -1.259 | -2.0 | -13.6 | 0.7 |
| H17 | -2.205 | -1.153 | 0.348 | 4.6 | -0.5 | 3.1 |
| H18 | -2.486 | -0.105 | 1.721 | 14.5 | -5.7 | -12.6 |
| H19 | 0.577 | -1.062 | 1.825 | 1.8 | 4.9 | -3.5 |
| H20 | 2.322 | 1.293 | 0.636 | -11.4 | -2.8 | -11.2 |
| H21 | 0.965 | 2.135 | -0.108 | -8.7 | 12.9 | -2.2 |
| H22 | 3.657 | -0.654 | -0.659 | -8.7 | 2.5 | -2.1 |
| H23 | 2.129 | -1.574 | -0.578 | -9.9 | -8.8 | 7.6 |
| H24 | 2.974 | -1.369 | -2.156 | -9.8 | 12.3 | 23.2 |